Enthalpies of homolysis of O=C(O)c1cc2ccccc2[nH]1, computed (isolated molecules, 298.15 K, machine-learned potential, ±0.5 kcal/mol)

{"bond": "N-H", "radicals_formed": "O=C(O)C1=Cc2ccccc2[N]1 + hydrogen atom ([H])", "enthalpy_of_homolysis_kcal_per_mol": 93.2}
{"bond": "C-O", "radicals_formed": "O=[C]c1cc2ccccc2[nH]1 + hydroxyl radical ([OH])", "enthalpy_of_homolysis_kcal_per_mol": 108.9}
{"bond": "O-H", "radicals_formed": "[O]C(=O)c1cc2ccccc2[nH]1 + hydrogen atom ([H])", "enthalpy_of_homolysis_kcal_per_mol": 110.3}
{"bond": "C-H", "radicals_formed": "O=C(O)c1cc2c[c]ccc2[nH]1 + hydrogen atom ([H])", "enthalpy_of_homolysis_kcal_per_mol": 112.0}
{"bond": "C-H", "radicals_formed": "O=C(O)c1cc2ccc[c]c2[nH]1 + hydrogen atom ([H])", "enthalpy_of_homolysis_kcal_per_mol": 112.7}
{"bond": "C-H", "radicals_formed": "O=C(O)c1cc2cc[c]cc2[nH]1 + hydrogen atom ([H])", "enthalpy_of_homolysis_kcal_per_mol": 113.0}
{"bond": "C-H", "radicals_formed": "O=C(O)c1cc2[c]cccc2[nH]1 + hydrogen atom ([H])", "enthalpy_of_homolysis_kcal_per_mol": 113.4}
{"bond": "C-C", "radicals_formed": "O=[C]O + [c]1cc2ccccc2[nH]1", "enthalpy_of_homolysis_kcal_per_mol": 114.5}
{"bond": "C-H", "radicals_formed": "O=C(O)c1[c]c2ccccc2[nH]1 + hydrogen atom ([H])", "enthalpy_of_homolysis_kcal_per_mol": 121.1}